## Conformers (calculated, isolated molecules, atoms numbered as in the SMILES, hydrogens last, from a machine-learned potential, ±0.4 kJ/mol)

### C=CCC[P@@H]c1ccc(C)cc1

conformer  shape                                                                    relative energy (kJ/mol)
1          C1-C2-C3-C4 126°; C2-C3-C4-P5 -66°; C3-C4-P5-C6 -50°; C4-P5-C6-C7 103°   0.0
2          C1-C2-C3-C4 117°; C2-C3-C4-P5 177°; C3-C4-P5-C6 -52°; C4-P5-C6-C7 -80°   1.2
3          C1-C2-C3-C4 -117°; C2-C3-C4-P5 179°; C3-C4-P5-C6 -51°; C4-P5-C6-C7 102°  1.3
4          C1-C2-C3-C4 120°; C2-C3-C4-P5 177°; C3-C4-P5-C6 73°; C4-P5-C6-C7 -103°   2.1
5          C1-C2-C3-C4 0°; C2-C3-C4-P5 178°; C3-C4-P5-C6 -52°; C4-P5-C6-C7 -78°     2.5

### C=CCC[P@@H]c1ccc(N)cc1

conformer  shape                                                                                        relative energy (kJ/mol)
1          C1-C2-C3-C4 128°; C2-C3-C4-P5 -68°; C3-C4-P5-C6 -49°; C4-P5-C6-C7 99°; C8-C9-N10-H23 157°    0.0
2          C1-C2-C3-C4 118°; C2-C3-C4-P5 178°; C3-C4-P5-C6 -53°; C4-P5-C6-C7 89°; C8-C9-N10-H23 157°    0.8
3          C1-C2-C3-C4 117°; C2-C3-C4-P5 179°; C3-C4-P5-C6 72°; C4-P5-C6-C7 -112°; C8-C9-N10-H23 -156°  0.8
4          C1-C2-C3-C4 116°; C2-C3-C4-P5 177°; C3-C4-P5-C6 71°; C4-P5-C6-C7 68°; C8-C9-N10-H23 -158°    1.1
5          C1-C2-C3-C4 -1°; C2-C3-C4-P5 179°; C3-C4-P5-C6 73°; C4-P5-C6-C7 65°; C8-C9-N10-H23 -157°     1.9

### C=CC[P@@H]C(C)C

conformer  shape                                                  relative energy (kJ/mol)
1          C1-C2-C3-P4 112°; C2-C3-P4-C5 -49°; C3-P4-C5-C6 167°   0.0
2          C1-C2-C3-P4 -110°; C2-C3-P4-C5 -48°; C3-P4-C5-C6 172°  4.3
3          C1-C2-C3-P4 113°; C2-C3-P4-C5 -170°; C3-P4-C5-C6 163°  4.9
4          C1-C2-C3-P4 -122°; C2-C3-P4-C5 92°; C3-P4-C5-C6 -77°   6.4
5          C1-C2-C3-P4 114°; C2-C3-P4-C5 -174°; C3-P4-C5-C6 53°   7.7

### C=CC[P@@H]C(F)F

conformer  shape                                                   relative energy (kJ/mol)
1          C1-C2-C3-P4 109°; C2-C3-P4-C5 -54°; C3-P4-C5-F6 -70°    0.0
2          C1-C2-C3-P4 -112°; C2-C3-P4-C5 75°; C3-P4-C5-F6 169°    2.0
3          C1-C2-C3-P4 114°; C2-C3-P4-C5 -172°; C3-P4-C5-F6 47°    3.4
4          C1-C2-C3-P4 -105°; C2-C3-P4-C5 -47°; C3-P4-C5-F6 -64°   4.9
5          C1-C2-C3-P4 -108°; C2-C3-P4-C5 -159°; C3-P4-C5-F6 171°  6.8

### C=CC[P@@H]C1CCC1

conformer  shape                                                  relative energy (kJ/mol)
1          C1-C2-C3-P4 -111°; C2-C3-P4-C5 76°; C3-P4-C5-C6 164°   0.0
2          C1-C2-C3-P4 114°; C2-C3-P4-C5 -173°; C3-P4-C5-C6 57°   2.5
3          C1-C2-C3-P4 -115°; C2-C3-P4-C5 76°; C3-P4-C5-C6 169°   3.5
4          C1-C2-C3-P4 114°; C2-C3-P4-C5 -173°; C3-P4-C5-C6 -84°  4.5
5          C1-C2-C3-P4 114°; C2-C3-P4-C5 -171°; C3-P4-C5-C6 -78°  4.6

### C=CC[P@@H]C=O

conformer  shape                                                   relative energy (kJ/mol)
1          C1-C2-C3-P4 -113°; C2-C3-P4-C5 -63°; C3-P4-C5-O6 -29°   0.0
2          C1-C2-C3-P4 108°; C2-C3-P4-C5 -65°; C3-P4-C5-O6 -34°    0.9
3          C1-C2-C3-P4 112°; C2-C3-P4-C5 -172°; C3-P4-C5-O6 -29°   3.5
4          C1-C2-C3-P4 -105°; C2-C3-P4-C5 -148°; C3-P4-C5-O6 -26°  5.0
5          C1-C2-C3-P4 -116°; C2-C3-P4-C5 -62°; C3-P4-C5-O6 140°   8.3